**Conformers of C=Cc1cnccc1N(C)C, calculated (isolated molecules, atoms numbered as in the SMILES, hydrogens last, machine-learned potential, ±0.4 kJ/mol)**

conformer: shape | relative energy (kJ/mol)
- 1: C1-C2-C3-C4 -36°; C7-C8-N9-C10 119° | 0.00
- 2: C1-C2-C3-C4 -160°; C7-C8-N9-C10 -118° | 5.51